# Calculated conformers (isolated molecules, atoms numbered as in the SMILES, hydrogens last, machine-learned potential, ±0.1 kcal/mol)

## C=C[C@@H]1O[C@@H](C(N)=O)CCC[C@@H](S)[C@@H]1C#N

conformer: shape | ΔE (kcal/mol)
1: C1-C2-C3-O4 -130°; O4-C5-C6-N7 -33°; C5-C6-N7-H22 178°; C11-C12-S13-H31 -176° | 0.00
2: C1-C2-C3-O4 -122°; O4-C5-C6-N7 -52°; C5-C6-N7-H22 19°; C11-C12-S13-H31 -66° | 0.47
3: C1-C2-C3-O4 3°; O4-C5-C6-N7 -33°; C5-C6-N7-H22 -179°; C11-C12-S13-H31 -174° | 1.09
4: C1-C2-C3-O4 140°; O4-C5-C6-N7 4°; C5-C6-N7-H22 5°; C11-C12-S13-H31 -175° | 2.01
5: C1-C2-C3-O4 -130°; O4-C5-C6-N7 -33°; C5-C6-N7-H22 12°; C11-C12-S13-H31 -52° | 2.23

## C=C[C@@H]1O[C@@]2(O[C@]3(OC)CC[C@H](Cl)NC3)CC[C@]2(P(C)C)CS1

1: C1-C2-C3-O4 125°; O4-C5-O6-C7 75°; C5-O6-C7-O8 87°; O6-C7-O8-C9 66°; C17-C18-P19-C20 -65° | 0.00
2: C1-C2-C3-O4 152°; O4-C5-O6-C7 74°; C5-O6-C7-O8 88°; O6-C7-O8-C9 67°; C17-C18-P19-C20 -143° | 1.61
3: C1-C2-C3-O4 144°; O4-C5-O6-C7 72°; C5-O6-C7-O8 -147°; O6-C7-O8-C9 72°; C17-C18-P19-C20 -63° | 3.18
4: C1-C2-C3-O4 140°; O4-C5-O6-C7 79°; C5-O6-C7-O8 81°; O6-C7-O8-C9 66°; C17-C18-P19-C20 -163° | 6.27

## C=C[C@@H]1O[C@]2(O[C@@]3(OC)CC[C@H](Cl)NC3)CC[C@@]2(P(C)C)CS1

1: C1-C2-C3-O4 108°; O4-C5-O6-C7 -61°; C5-O6-C7-O8 116°; O6-C7-O8-C9 57°; C17-C18-P19-C20 67° | 0.00
2: C1-C2-C3-O4 -125°; O4-C5-O6-C7 -65°; C5-O6-C7-O8 47°; O6-C7-O8-C9 -87°; C17-C18-P19-C20 -150°; C2 on C3 equatorial; O6 on C5 axial; C16 on C5 equatorial; C17 on C18 equatorial; P19 on C18 axial; O6 on C7 equatorial; O8 on C7 axial; Cl13 on C12 equatorial | 1.57
3: C1-C2-C3-O4 -1°; O4-C5-O6-C7 -71°; C5-O6-C7-O8 -117°; O6-C7-O8-C9 79°; C17-C18-P19-C20 -141°; C2 on C3 equatorial; O6 on C5 axial; C16 on C5 equatorial; C17 on C18 equatorial; P19 on C18 axial; O6 on C7 equatorial; O8 on C7 axial; Cl13 on C12 equatorial | 1.95
4: C1-C2-C3-O4 -129°; O4-C5-O6-C7 -85°; C5-O6-C7-O8 21°; O6-C7-O8-C9 85°; C17-C18-P19-C20 103° | 3.63
5: C1-C2-C3-O4 107°; O4-C5-O6-C7 -64°; C5-O6-C7-O8 42°; O6-C7-O8-C9 -86°; C17-C18-P19-C20 67° | 3.98

## C=C[C@@H]1O[C@@H]2OCCC[C@H]2C[C@H]1[C@@](C)(NOC#N)c1ccsc1

1: C1-C2-C3-O4 -115°; C11-C12-C13-C14 73°; C12-C13-N15-O16 50°; C13-N15-O16-C17 123°; C12-C13-C19-C20 -50°; C2 on C3 equatorial; O6 on C5 equatorial; C9 on C10 equatorial; C13 on C12 equatorial; O4 on C5 equatorial; C11 on C10 equatorial | 0.00
2: C1-C2-C3-O4 -110°; C11-C12-C13-C14 -32°; C12-C13-N15-O16 -54°; C13-N15-O16-C17 -118°; C12-C13-C19-C20 46°; C2 on C3 equatorial; O6 on C5 equatorial; C9 on C10 equatorial; C13 on C12 equatorial; O4 on C5 equatorial; C11 on C10 equatorial | 1.16
3: C1-C2-C3-O4 -110°; C11-C12-C13-C14 -156°; C12-C13-N15-O16 179°; C13-N15-O16-C17 119°; C12-C13-C19-C20 105°; C2 on C3 equatorial; O6 on C5 equatorial; C9 on C10 equatorial; C13 on C12 equatorial; O4 on C5 equatorial; C11 on C10 equatorial | 2.79
4: C1-C2-C3-O4 -4°; C11-C12-C13-C14 74°; C12-C13-N15-O16 70°; C13-N15-O16-C17 -117°; C12-C13-C19-C20 136° | 3.01
5: C1-C2-C3-O4 30°; C11-C12-C13-C14 75°; C12-C13-N15-O16 54°; C13-N15-O16-C17 121°; C12-C13-C19-C20 130°; C2 on C3 equatorial; O6 on C5 equatorial; C9 on C10 equatorial; C13 on C12 equatorial; O4 on C5 equatorial; C11 on C10 equatorial | 3.17